## Calculated interaction energies (gas phase, molecules kept rigid in the shapes that they have in contact, zero with the same shapes far apart, ±0.1 kcal/mol)

### c1cc[nH]c1 and NC(N)=O, H···O

{"distance_angstrom": 1.53, "energy_kcal_per_mol": -4.0}
{"distance_angstrom": 1.73, "energy_kcal_per_mol": -8.7}
{"distance_angstrom": 1.93, "energy_kcal_per_mol": -9.7}
{"distance_angstrom": 2.13, "energy_kcal_per_mol": -9.1}
{"distance_angstrom": 2.33, "energy_kcal_per_mol": -8.0}
{"distance_angstrom": 2.63, "energy_kcal_per_mol": -6.2}
{"distance_angstrom": 2.93, "energy_kcal_per_mol": -4.6}
{"distance_angstrom": 3.43, "energy_kcal_per_mol": -2.8}
{"distance_angstrom": 3.93, "energy_kcal_per_mol": -1.8}
{"distance_angstrom": 4.93, "energy_kcal_per_mol": -0.8}
{"distance_angstrom": 5.93, "energy_kcal_per_mol": -0.5}
{"distance_angstrom": 7.93, "energy_kcal_per_mol": -0.2}

### C[Si](C)(C)CO and Clc1ccccc1, Si···Cl

{"distance_angstrom": 4.24, "energy_kcal_per_mol": -2.7}
{"distance_angstrom": 4.44, "energy_kcal_per_mol": -3.9}
{"distance_angstrom": 4.64, "energy_kcal_per_mol": -4.2}
{"distance_angstrom": 4.84, "energy_kcal_per_mol": -4.0}
{"distance_angstrom": 5.04, "energy_kcal_per_mol": -3.6}
{"distance_angstrom": 5.34, "energy_kcal_per_mol": -2.9}
{"distance_angstrom": 5.64, "energy_kcal_per_mol": -2.2}
{"distance_angstrom": 6.14, "energy_kcal_per_mol": -1.4}
{"distance_angstrom": 6.64, "energy_kcal_per_mol": -0.8}
{"distance_angstrom": 7.64, "energy_kcal_per_mol": -0.4}
{"distance_angstrom": 8.64, "energy_kcal_per_mol": -0.2}
{"distance_angstrom": 10.64, "energy_kcal_per_mol": -0.1}

### CNCC(=O)O and Nc1ccccc1, N···C

{"distance_angstrom": 2.89, "energy_kcal_per_mol": -3.9}
{"distance_angstrom": 3.09, "energy_kcal_per_mol": -7.1}
{"distance_angstrom": 3.29, "energy_kcal_per_mol": -7.8}
{"distance_angstrom": 3.49, "energy_kcal_per_mol": -7.4}
{"distance_angstrom": 3.69, "energy_kcal_per_mol": -6.6}
{"distance_angstrom": 3.99, "energy_kcal_per_mol": -5.2}
{"distance_angstrom": 4.29, "energy_kcal_per_mol": -3.9}
{"distance_angstrom": 4.79, "energy_kcal_per_mol": -2.5}
{"distance_angstrom": 5.29, "energy_kcal_per_mol": -1.6}
{"distance_angstrom": 6.29, "energy_kcal_per_mol": -0.8}
{"distance_angstrom": 7.29, "energy_kcal_per_mol": -0.4}
{"distance_angstrom": 9.29, "energy_kcal_per_mol": -0.2}

### C and ClC(Cl)Cl, C···Cl

{"distance_angstrom": 3.57, "energy_kcal_per_mol": -0.6}
{"distance_angstrom": 3.77, "energy_kcal_per_mol": -1.4}
{"distance_angstrom": 3.97, "energy_kcal_per_mol": -1.6}
{"distance_angstrom": 4.17, "energy_kcal_per_mol": -1.5}
{"distance_angstrom": 4.37, "energy_kcal_per_mol": -1.3}
{"distance_angstrom": 4.67, "energy_kcal_per_mol": -1.0}
{"distance_angstrom": 4.97, "energy_kcal_per_mol": -0.7}
{"distance_angstrom": 5.47, "energy_kcal_per_mol": -0.4}
{"distance_angstrom": 5.97, "energy_kcal_per_mol": -0.2}
{"distance_angstrom": 6.97, "energy_kcal_per_mol": -0.1}
{"distance_angstrom": 7.97, "energy_kcal_per_mol": 0.0}
{"distance_angstrom": 9.97, "energy_kcal_per_mol": 0.0}

### Cl[C@@H]1C[C@@H]1Cl and c1ccsc1, C···S

{"distance_angstrom": 3.35, "energy_kcal_per_mol": -2.7}
{"distance_angstrom": 3.55, "energy_kcal_per_mol": -4.1}
{"distance_angstrom": 3.75, "energy_kcal_per_mol": -4.4}
{"distance_angstrom": 3.95, "energy_kcal_per_mol": -4.2}
{"distance_angstrom": 4.15, "energy_kcal_per_mol": -3.7}
{"distance_angstrom": 4.45, "energy_kcal_per_mol": -3.0}
{"distance_angstrom": 4.75, "energy_kcal_per_mol": -2.4}
{"distance_angstrom": 5.25, "energy_kcal_per_mol": -1.5}
{"distance_angstrom": 5.75, "energy_kcal_per_mol": -1.0}
{"distance_angstrom": 6.75, "energy_kcal_per_mol": -0.5}
{"distance_angstrom": 7.75, "energy_kcal_per_mol": -0.3}
{"distance_angstrom": 9.75, "energy_kcal_per_mol": -0.1}

### c1ccoc1 and COC, C···O

{"distance_angstrom": 2.86, "energy_kcal_per_mol": -1.1}
{"distance_angstrom": 3.06, "energy_kcal_per_mol": -3.0}
{"distance_angstrom": 3.26, "energy_kcal_per_mol": -3.4}
{"distance_angstrom": 3.46, "energy_kcal_per_mol": -3.2}
{"distance_angstrom": 3.66, "energy_kcal_per_mol": -2.8}
{"distance_angstrom": 3.96, "energy_kcal_per_mol": -2.1}
{"distance_angstrom": 4.26, "energy_kcal_per_mol": -1.5}
{"distance_angstrom": 4.76, "energy_kcal_per_mol": -0.9}
{"distance_angstrom": 5.26, "energy_kcal_per_mol": -0.5}
{"distance_angstrom": 6.26, "energy_kcal_per_mol": -0.2}
{"distance_angstrom": 7.26, "energy_kcal_per_mol": -0.1}
{"distance_angstrom": 9.26, "energy_kcal_per_mol": 0.0}